Calculated forces (±0.00018 hartree/bohr), one bond to hydrogen stretched or pressed. Atoms in the order of the SMILES, hydrogens last

molecule,bond,relaxed length (bohr),length (bohr),"force on H, away from its neighbour (hartree/bohr)",energy above the relaxed shape (hartree)
C#CC/C=C/C(N)=O,C5–H13,2.048,1.803,0.1275,0.0137
CC(C)[C@H]1C(=O)NC(=O)[C@@H]1C=O,C11–H23,2.079,2.702,-0.0788,0.0337